Geometry and vibrations of N#CCC(=O)/C=C(\O)C(=O)O, C6H5NO4 (calculated, gas phase, Å, at the energy minimum):

16
C6H5NO4
H 2.0283 0.5499 -0.1916
C -0.2382 -0.1652 -0.1030
H -0.6490 1.7462 2.6445
H -1.2361 -0.5527 -0.2282
H 2.0766 -0.7369 -2.8897
O -0.7673 -1.5991 -2.5166
C 0.3123 -1.1139 -2.3451
C -2.2139 0.5711 1.8837
C 0.1640 0.5577 1.0809
N -3.3209 0.4229 1.5877
O 1.3023 1.0107 1.2229
H -0.5395 0.0335 3.0100
O 1.9225 0.0762 -1.0583
C -0.8096 0.7515 2.2338
O 1.2998 -1.1917 -3.2415
C 0.6687 -0.3603 -1.0895

Vibrational wavenumbers, cm⁻¹: 13, 60, 91, 131, 142, 178, 301, 326, 342, 396, 483, 521, 544, 570, 616, 625, 712, 790, 853, 880, 909, 930, 947, 988, 1132, 1197, 1230, 1254, 1318, 1379, 1398, 1442, 1453, 1652, 1701, 1846, 2306, 3067, 3126, 3199, 3242, 3748
Zero-point energy: 2.978 eV
Entropy at 298.15 K (vibrations below 60 cm^-1 counted as 60): 426.5 J/(mol K)
Rotational constants (GHz): 1.902, 0.655, 0.492